Bonds broken and formed, computed (gas phase, 298.15 K, bond dissociation enthalpies in kcal/mol, from a machine-learned potential, ±0.6 kcal/mol)

CC(=O)c1ccncc1C#N + OO (hydrogen peroxide) → CC(=O)c1ccncc1O + N#CO
Broken: C-C in CC(=O)c1ccncc1C#N 129.4, O-O in OO (hydrogen peroxide) 50.1
Formed: C-O in CC(=O)c1ccncc1O 116.6, C-O in N#CO 117.6
ΔH = 179.5 - 234.2 = -54.7 kcal/mol